Computed geometry (isolated molecules, Å, at the energy minimum)

28
C9H15N3S
C 1.6329 -0.0417 -0.5151
H -3.8335 1.7898 -1.5977
H -0.4088 -1.2588 -1.7874
H 0.2461 1.8166 -1.6247
H 1.9523 -2.1117 -0.3431
H -0.7270 -1.8832 -0.1636
H -2.8356 -0.8769 -1.4447
H -3.0010 2.2473 -0.1102
C 2.8134 -1.7765 3.7102
N 2.3068 -0.2258 2.2031
C 2.3756 -1.2785 1.4357
C -2.8736 2.0997 -1.1840
N 2.2159 -1.2396 0.0814
H -0.5163 2.2078 -0.0962
H 2.1938 0.8126 -0.1405
S 2.7613 -2.7503 2.2792
C -0.7387 -0.9834 -0.7792
H 1.7966 -0.1088 -1.5922
H 3.0316 -2.1942 4.6789
C -0.4196 1.4271 -0.8513
N 2.5703 -0.5228 3.5177
H -2.6127 3.0615 -1.6256
H -1.6861 0.9378 -2.5278
C -1.7985 1.0601 -1.4468
C -2.1079 -0.3184 -0.8562
C 0.1514 0.1351 -0.2283
H 0.0249 0.1768 0.8554
H -2.5136 -0.2015 0.1529
SMILES: C[C@@H]1CC[C@@H](CNc2nncs2)C1

43
C12H19F3N2O6S
O -2.7899 -0.7999 2.3762
O -1.3482 -2.3423 0.4162
C 1.1902 -0.9443 0.0616
H 3.8363 -1.9205 -3.0280
C 1.9113 -1.6909 -1.0541
H 3.0493 -0.9055 -4.2385
H 2.8675 -2.0539 -0.6734
C -0.0022 0.4642 -1.7171
C -2.4957 0.1641 3.0536
H -0.8622 -2.0624 -1.5067
H 0.9424 0.3599 -3.6428
C 2.1400 -0.8075 -2.2738
N -3.3353 0.7422 3.9306
H 2.2876 -2.4101 -3.7145
O 1.2489 2.1567 -0.1198
H 2.7449 0.0529 -1.9698
C 0.7991 -0.2907 -2.7813
C -0.1399 -0.3406 -0.4062
O -1.6504 1.3448 0.4484
F -0.1735 -0.5719 4.5727
H -1.2450 2.9498 -0.8451
O -0.3862 0.2043 1.8980
H -0.8362 3.3524 -2.4380
F 0.9458 1.1744 3.9988
C -1.1941 -1.4626 -0.6628
H -1.0004 0.6805 -2.1026
C 2.8729 -1.5514 -3.3786
H 0.9840 -1.6158 0.8917
H 1.8272 -0.1414 0.4309
F -0.8445 1.3884 5.1782
H -1.2396 1.8986 2.7150
H -2.1407 -0.9840 -0.9349
H -1.8366 -1.8940 1.1203
H -4.2273 0.3063 4.0807
H 1.3418 -2.5766 -1.3533
H -3.0304 1.4631 4.5567
S 0.7248 2.1231 -1.4503
H 0.1985 -1.1405 -3.1179
C -0.7873 0.5235 0.6512
C -1.1148 0.8349 2.9195
N -0.5082 3.1943 -1.4961
C -0.2731 0.6921 4.1788
O 1.5494 2.4362 -2.5733
SMILES: C[C@@H]1CC[C@@](CO)(C(=O)O[C@@H](C(N)=O)C(F)(F)F)[C@@H](S(N)(=O)=O)C1

54
C21H30N2O
H -1.1768 -0.7274 -0.8789
H 0.6680 -1.0212 0.8197
H 2.2331 -1.8001 -2.3725
H 2.2576 -1.3442 1.4766
H 2.9786 -3.8529 -1.3271
C 1.4937 -3.8634 1.2236
C -1.5449 0.0641 -0.2397
N 0.6146 1.3707 -3.3850
C -4.7123 0.6132 1.4809
H 3.0880 0.8201 0.8787
H 3.8807 -1.3836 -1.9228
H -5.8001 -0.8476 2.6484
H -5.3798 -0.2648 -0.3711
O 4.1764 0.9745 -0.8845
C 1.6554 -1.4019 0.5635
H 0.7896 -2.9860 -0.5997
C -1.2793 2.1776 0.8893
H -4.1263 -0.6208 3.1715
H 2.3257 -3.7597 1.9229
C 1.6275 -2.8583 0.0952
C -2.6008 1.9863 1.3566
H 3.7702 -2.9758 -0.0184
C 1.7823 0.9406 -2.6105
C -0.5274 3.3268 1.2233
N -2.7694 -0.0976 0.2018
H 4.1602 -0.5424 0.5277
C -5.6707 0.5472 0.2939
C 0.6265 1.3267 -0.4266
C -3.3041 0.8640 1.0079
H 2.3189 0.2007 -3.2028
H 4.9988 1.2677 -0.4896
H 0.5679 -3.7151 1.7796
C 1.2911 0.2899 -1.3135
C 2.9079 -1.6683 -1.5240
H 0.1397 2.1204 -2.8965
H -4.9976 1.4544 2.1175
H 0.9104 1.7530 -4.2734
H -0.9730 4.0844 1.8538
C 2.3385 -0.5848 -0.5703
H -4.4720 -1.5186 1.6906
H -3.0522 2.7367 1.9936
C 1.3155 2.4715 -0.0816
C 0.7462 3.4667 0.7394
C -0.7100 1.1780 0.0598
C 2.9202 -2.9574 -0.7081
C 3.4797 0.1873 0.0768
C -4.7816 -0.6720 2.3022
H -6.6896 0.3676 0.6372
H 2.3221 2.6122 -0.4519
H -5.6575 1.4762 -0.2757
H 1.3261 4.3463 0.9832
H 1.4981 -4.8857 0.8452
H 2.4858 1.7440 -2.3929
H 0.5307 -0.4193 -1.6435
SMILES: CC(C)c1cc2cccc([C@@H](CN)[C@]3(CO)CC[C@@H](C)C3)c2cn1

54
C21H30N2O
C -1.4147 -1.5286 1.1995
H -0.5522 4.5442 -0.0837
C 1.2234 2.9297 -1.3223
N -3.2407 -2.1459 -1.5449
H 4.3697 0.5789 -1.9690
H -1.6152 -3.5079 2.0246
H 0.3997 -0.7681 -1.3050
C -1.5322 0.7456 -0.0283
H 0.5680 -2.2464 0.5374
H 1.9754 -1.8146 4.2297
H 3.4353 3.4242 -2.5424
H 1.5040 3.9753 -1.3448
C 2.0238 1.9885 -1.9130
C 3.3095 2.3412 -2.6147
H 4.5743 1.9601 -0.8885
N 1.7023 0.6625 -1.8978
H -1.1715 -2.1157 -1.4024
H -3.9939 -1.4948 -1.7316
C -1.9893 -1.3979 -1.3427
H -3.1668 -2.7381 -2.3621
C 0.5944 0.2947 -1.3017
C -0.8277 3.4983 -0.0649
H 3.0685 0.8778 -4.1782
C 1.7598 -1.4783 3.2153
H 0.4858 -3.1220 2.7523
C -1.9578 -2.9664 1.1433
H -3.2576 1.4138 1.0150
C 0.1149 -1.5877 1.2827
H 5.4247 1.9198 -2.4380
H -1.5428 -3.4847 0.2715
H -3.6235 -2.8668 0.2210
C -2.0154 -0.6934 0.0312
H -1.2374 -2.3957 4.0852
C -1.7708 -0.9250 2.5668
C 0.0218 2.5491 -0.6786
C -1.9852 3.0812 0.5346
H 0.5269 -0.5876 1.1329
O -3.3667 -3.0415 1.1408
H -2.8140 -1.1142 2.8199
H 2.4214 2.4674 -4.5944
C 0.4328 -2.0320 2.7204
H 4.1689 2.1987 -4.5960
H -0.4718 -0.8398 4.3180
C -0.3226 1.1739 -0.6606
H -1.8262 -0.6581 -2.1299
H 2.5844 -1.7908 2.5734
C 3.2367 1.9502 -4.0889
C -0.7814 -1.5581 3.5584
H -2.6470 3.7975 1.0013
H 1.7347 -0.3869 3.2206
C 4.4943 1.6603 -1.9332
H -3.0778 -0.6149 0.2825
C -2.3312 1.7142 0.5425
H -1.6221 0.1548 2.5365
SMILES: CC(C)c1cc2cccc([C@@H](CN)[C@]3(CO)CC[C@H](C)C3)c2cn1

32
C10H19NO2
C 3.3621 -0.2185 0.3714
O 1.6364 2.4241 -2.1442
C 1.9472 0.3231 0.2038
H -2.1871 1.1657 -0.4216
H 3.3662 -1.3097 0.3215
H -4.0581 -2.0636 1.5295
H 3.7784 0.0706 1.3361
C -1.9386 0.1209 -0.6304
C 1.4164 -0.1199 -1.1595
C -1.3681 -0.5205 0.6325
O -3.3450 -1.8352 0.9321
H 1.1059 -1.2017 1.4674
H 2.2248 -0.0184 -1.8863
N 0.2871 0.6532 -1.6618
H 1.9954 1.4141 0.1845
H -3.0526 0.0044 1.8578
H -2.8669 -0.3875 -0.8968
H -0.6899 0.4333 2.4341
C -0.3648 0.3724 1.3920
H -0.3421 2.3570 -2.6077
H -0.8786 -1.4593 0.3520
H 1.5795 0.2657 2.2900
C -2.4959 -0.8977 1.5784
H 4.0197 0.1592 -0.4107
H -0.4091 1.3936 1.0077
C 0.5466 1.8811 -2.1655
C -1.0230 0.0501 -1.8418
H -1.5055 0.5450 -2.6859
C 1.0878 -0.1086 1.3890
H 1.1177 -1.1694 -1.1283
H -2.0701 -1.3301 2.4886
H -0.8757 -0.9935 -2.1277
SMILES: C[C@@H]1CC[C@@H](CO)CCN(C=O)C1

44
C13H24N4O2S
C 1.3400 -1.2991 -2.2072
C 1.0987 -0.9769 0.2754
H 2.5149 0.4854 -2.3135
H 2.6470 -1.1097 1.7713
C -1.5029 1.4435 -0.5945
C 0.7240 0.9515 -1.2959
N -0.3041 -0.0298 6.9870
H 2.3116 0.7925 0.1289
C 1.8336 -1.7297 -0.8297
H -3.1817 -0.3678 0.1723
H 0.0354 -1.2289 0.2191
H 0.2915 -1.5843 -2.3232
H -1.4137 1.1020 0.4401
H 1.9027 -1.8153 -2.9875
C 1.4583 0.2105 -2.4103
H -2.6535 1.2336 -3.1086
C 0.3222 -0.4278 4.9134
N 0.5305 -0.6820 6.2447
H -4.4637 -0.0001 -0.9870
N -2.8650 1.3352 -0.9897
H 1.5299 -2.4893 1.7513
C -3.3850 -0.0133 -0.8373
H 1.5317 0.1230 -4.5689
H 0.8724 2.0335 -1.4247
H 2.9073 -1.5256 -0.7476
H -0.0864 0.3782 -3.9059
C 1.5953 -1.3997 1.6391
O -0.6582 0.6642 -1.4396
H 0.7454 1.0688 0.8713
C -3.1095 1.8508 -2.3258
H 1.0747 1.7056 -3.9336
C 1.2081 -1.1014 3.9157
H 2.2429 -0.7868 4.1019
C 1.2501 0.5269 0.0723
H 1.1644 -2.1836 4.0887
H -2.7079 2.8600 -2.4038
S -1.3003 0.8608 6.0116
H -4.1838 1.8945 -2.4995
C 0.9663 0.6301 -3.7870
O 0.7966 -0.7693 2.6249
H 1.7038 -2.8068 -0.7024
H -1.1913 2.4924 -0.6571
H -2.9430 -0.7185 -1.5512
N -0.6490 0.4029 4.6028
SMILES: C[C@@H]1CC[C@@H](COCc2nnsn2)C[C@@H]1OCN(C)C